Calculated conformers of NCc1ccc2ccc(C3CC3)cc2n1 (gas phase, atoms numbered as in the SMILES, hydrogens last, ±0.004 eV):

{"conformer": "1", "shape": "H16-N1-C2-C3 66°; N1-C2-C3-C4 -153°; C8-C9-C10-C11 -36°", "energy_above_the_lowest_ev": 0.000}
{"conformer": "2", "shape": "H16-N1-C2-C3 57°; N1-C2-C3-C4 179°; C8-C9-C10-C11 145°", "energy_above_the_lowest_ev": 0.006}
{"conformer": "3", "shape": "H16-N1-C2-C3 -63°; N1-C2-C3-C4 173°; C8-C9-C10-C11 -144°", "energy_above_the_lowest_ev": 0.006}
{"conformer": "4", "shape": "H16-N1-C2-C3 -70°; N1-C2-C3-C4 -41°; C8-C9-C10-C11 143°", "energy_above_the_lowest_ev": 0.026}
{"conformer": "5", "shape": "H16-N1-C2-C3 48°; N1-C2-C3-C4 156°; C8-C9-C10-C11 83°", "energy_above_the_lowest_ev": 0.038}